# Enthalpies of isomers (computed, gas phase, 298.15 K, ±0.3 kcal/mol)

## C4H11ClN2

{"isomer": "NC[C@H](N)CCCl", "relative_enthalpy_kcal_per_mol": 0.0}
{"isomer": "NCC[C@H](Cl)CN", "relative_enthalpy_kcal_per_mol": 0.4}
{"isomer": "NCC[C@H](N)CCl", "relative_enthalpy_kcal_per_mol": 0.6}
{"isomer": "CN(C)C[C@H](N)Cl", "relative_enthalpy_kcal_per_mol": 8.2}
{"isomer": "CN(C)[C@H](N)CCl", "relative_enthalpy_kcal_per_mol": 10.5}

## C12H12ClN3O2S2

{"isomer": "CSc1cc(Cl)cc(S/C=C(\\CCO)c2cnon2)n1", "relative_enthalpy_kcal_per_mol": 0.0}
{"isomer": "CSc1cc(Cl)cc(S/C=C(/CCO)c2cnon2)n1", "relative_enthalpy_kcal_per_mol": 1.6}

## C15H27N5OS2

{"isomer": "N#CCC[C@]1(N(CN)C(=O)[C@H]2SCSC[C@H]2CN)CCCCN1", "relative_enthalpy_kcal_per_mol": 0.0}
{"isomer": "N#CCC[C@]1(N(CN)C(=O)[C@@H]2SCSC[C@@H]2CN)CCCCN1", "relative_enthalpy_kcal_per_mol": 3.8}